A distorted molecule, calculated positions (Å), relaxed positions (Å), forces (eV/Å, ±0.009) and work on the way back, half of force times distance (eV). Atoms in the order of the SMILES, hydrogens last

**CP(C)[C@@H](F)CC(N)=O**

atom  x (Å)   y (Å)   z (Å)   x0 (Å)  y0 (Å)  z0 (Å)  Fx (eV/Å)  Fy (eV/Å)  Fz (eV/Å)  work (eV)
C1    -0.413  2.418   -0.070  -0.454  2.317   -0.065  -7.943     0.523      0.601      0.138
P2    -1.288  1.048   -0.829  -1.257  0.857   -0.835  0.087      -2.964     0.762      0.282
C3    -0.673  1.148   -2.471  -0.563  0.978   -2.527  7.500      -9.185     2.154      1.133
C4    -0.203  -0.575  -0.085  -0.153  -0.478  -0.180  2.536      7.691      -3.311     0.594
F5    1.314   -0.305  -0.490  1.208   -0.209  -0.454  -2.522     -0.475     1.106      0.131
C6    -0.424  -0.517  1.257   -0.312  -0.677  1.314   7.504      -4.132     2.175      0.813
C7    0.251   -2.093  2.082   0.297   -1.945  1.891   1.864      5.870      -6.078     1.058
N8    1.373   -2.440  1.451   1.470   -2.346  1.340   4.790      2.281      -3.089     0.511
O9    -0.366  -2.601  2.881   -0.244  -2.550  2.795   -3.309     -3.376     5.018      -0.504
H10   0.545   2.392   -0.164  0.628   2.300   -0.194  5.973      -0.082     -0.384     0.257
H11   -0.907  3.234   -0.820  -0.855  3.213   -0.537  1.114      -1.070     2.670      0.418
H12   -0.841  2.222   1.016   -0.695  2.366   0.995   1.070      1.774      -1.950     0.226
H13   0.613   1.183   -2.433  0.516   1.121   -2.516  -3.261     0.177      0.199      0.144
H14   -0.689  0.192   -3.123  -0.802  0.072   -3.085  -0.839     1.541      1.091      -0.024
H15   -0.883  1.912   -2.940  -1.033  1.818   -3.037  -2.623     7.546      -4.834     0.077
H16   -0.395  -1.381  -0.584  -0.388  -1.398  -0.721  -1.182     -4.674     -2.879     0.233
H17   0.113   0.110   1.839   0.129   0.176   1.834   1.322      2.649      1.412      0.094
H18   -1.286  -0.703  1.554   -1.370  -0.704  1.568   -7.942     -1.040     2.306      0.350
H19   2.058   -1.643  0.782   1.946   -1.778  0.663   -3.573     -2.891     2.707      0.234
H20   2.002   -3.155  1.798   1.933   -3.134  1.752   -0.568     -0.165     0.324      0.010

Sum of the work: 6.176 eV. Energy above the relaxed shape: 6.747 eV